## Calculated conformers (gas phase, atoms numbered as in the SMILES, hydrogens last, from a machine-learned potential, ±0.004 eV)

### CO/C(CC#N)=N\CCc1ccccc1

| conformer | shape | ΔE (eV) |
| --- | --- | --- |
| 1 | C1-O2-C3-C4 -31°; O2-C3-C4-C5 -56°; C3-N7-C8-C9 -99°; N7-C8-C9-C10 63°; C8-C9-C10-C11 82° | 0.000 |
| 2 | C1-O2-C3-C4 -5°; O2-C3-C4-C5 -67°; C3-N7-C8-C9 180°; N7-C8-C9-C10 179°; C8-C9-C10-C11 -90° | 0.107 |
| 3 | C1-O2-C3-C4 -2°; O2-C3-C4-C5 -69°; C3-N7-C8-C9 -86°; N7-C8-C9-C10 -178°; C8-C9-C10-C11 -89° | 0.114 |

### CO/C(CC#N)=N/COc1ccccc1

| conformer | shape | ΔE (eV) |
| --- | --- | --- |
| 1 | C1-O2-C3-C4 180°; O2-C3-C4-C5 124°; C3-N7-C8-O9 -37°; N7-C8-O9-C10 -71°; C8-O9-C10-C11 -175° | 0.000 |
| 2 | C1-O2-C3-C4 -179°; O2-C3-C4-C5 104°; C3-N7-C8-O9 -63°; N7-C8-O9-C10 -76°; C8-O9-C10-C11 -167° | 0.025 |
| 3 | C1-O2-C3-C4 177°; O2-C3-C4-C5 -83°; C3-N7-C8-O9 -52°; N7-C8-O9-C10 -73°; C8-O9-C10-C11 -174° | 0.029 |
| 4 | C1-O2-C3-C4 -179°; O2-C3-C4-C5 85°; C3-N7-C8-O9 53°; N7-C8-O9-C10 -173°; C8-O9-C10-C11 -10° | 0.078 |

### CO/C(CC(=O)O)=N/CCC(=O)O

| conformer | shape | ΔE (eV) |
| --- | --- | --- |
| 1 | C1-O2-C3-C4 179°; O2-C3-C4-C5 -105°; C3-C4-C5-O6 -8°; C4-C5-O7-H19 179°; C3-N8-C9-C10 123° | 0.000 |
| 2 | C1-O2-C3-C4 180°; O2-C3-C4-C5 -118°; C3-C4-C5-O6 -139°; C4-C5-O7-H19 178°; C3-N8-C9-C10 153°; hydrogen bond O13-H···N8 1.79 Å | 0.093 |
| 3 | C1-O2-C3-C4 177°; O2-C3-C4-C5 -96°; C3-C4-C5-O6 -6°; C4-C5-O7-H19 179°; C3-N8-C9-C10 -175° | 0.098 |
| 4 | C1-O2-C3-C4 178°; O2-C3-C4-C5 -85°; C3-C4-C5-O6 134°; C4-C5-O7-H19 -179°; C3-N8-C9-C10 -128°; hydrogen bond O13-H···N8 1.79 Å | 0.099 |

### CO/C(CC(=O)O)=N/CNC(C)=O

| conformer | shape | ΔE (eV) |
| --- | --- | --- |
| 1 | C1-O2-C3-C4 177°; O2-C3-C4-C5 -80°; C3-C4-C5-O6 -22°; C4-C5-O7-H19 176°; C3-N8-C9-N10 -83° | 0.000 |
| 2 | C1-O2-C3-C4 179°; O2-C3-C4-C5 -102°; C3-C4-C5-O6 -25°; C4-C5-O7-H19 178°; C3-N8-C9-N10 -107°; hydrogen bond N10-H···O6 2.22 Å | 0.068 |
| 3 | C1-O2-C3-C4 177°; O2-C3-C4-C5 -77°; C3-C4-C5-O6 -34°; C4-C5-O7-H19 177°; C3-N8-C9-N10 -73°; hydrogen bond N10-H···O6 2.15 Å | 0.087 |
| 4 | C1-O2-C3-C4 177°; O2-C3-C4-C5 -112°; C3-C4-C5-O6 -134°; C4-C5-O7-H19 -167°; C3-N8-C9-N10 -136° | 0.096 |
| 5 | C1-O2-C3-C4 -176°; O2-C3-C4-C5 92°; C3-C4-C5-O6 7°; C4-C5-O7-H19 -179°; C3-N8-C9-N10 175° | 0.120 |